# Bond dissociation enthalpies (calculated, isolated molecules, 298.15 K, some bonds left out, ±0.02 eV)

## COC(=O)CCC=O

bond,radicals formed,bond dissociation enthalpy (eV)
C-O,C[O] + O=[C]CCC=O,4.392
C-H,[CH2]OC(=O)CCC=O + [H],4.322
C-H,COC(=O)[CH]CC=O + [H],4.143
C-C,CO[C]=O + [CH2]CC=O,4.102
C-H,COC(=O)C[CH]C=O + [H],3.996
C-H,COC(=O)CC[C]=O + [H],3.911
C-O,[CH3] + [O]C(=O)CCC=O,3.847
C-C,[CH2]CC(=O)OC + [CH]=O,3.675
C-C,[CH2]C(=O)OC + [CH2]C=O,3.486

## CP(CC(C)(C)C)C1CCCN1

bond,radicals formed,bond dissociation enthalpy (eV)
C-H,[CH2]C(C)(C)CP(C)C1CCCN1 + [H],4.441
C-H,CP(CC(C)(C)C)C1C[CH]CN1 + [H],4.238
C-H,[CH2]P(CC(C)(C)C)C1CCCN1 + [H],4.211
C-H,CP(CC(C)(C)C)C1[CH]CCN1 + [H],4.190
C-H,CP([CH]C(C)(C)C)C1CCCN1 + [H],4.185
C-H,CP(CC(C)(C)C)C1CC[CH]N1 + [H],3.975
N-H,CP(CC(C)(C)C)C1CCC[N]1 + [H],3.927
C-H,CP(CC(C)(C)C)[C]1CCCN1 + [H],3.734
C-C,C[C](C)CP(C)C1CCCN1 + [CH3],3.711
C-C,[CH2]P(C)C1CCCN1 + C[C](C)C,3.520
C-P,[CH3] + CC(C)(C)C[P]C1CCCN1,3.243
C-P,C[P]C1CCCN1 + [CH2]C(C)(C)C,3.206
C-P,C[P]CC(C)(C)C + [CH]1CCCN1,2.760

## COC1C=CC(C2CC2)C=C1

bond,radicals formed,bond dissociation enthalpy (eV)
C-H,COC1[C]=CC(C2CC2)C=C1 + [H],4.792
C-H,COC1C=[C]C(C2CC2)C=C1 + [H],4.761
C-H,COC1C=CC(C2[CH]C2)C=C1 + [H],4.719
C-H,COC1C=CC([C]2CC2)C=C1 + [H],4.652
C-H,[CH2]OC1C=CC(C2CC2)C=C1 + [H],4.163
C-O,[CH3] + [O]C1C=CC(C2CC2)C=C1,3.639
C-C,COC1C=C[CH]C=C1 + [CH]1CC1,3.234
C-H,COC1C=C[C](C2CC2)C=C1 + [H],3.184
C-H,CO[C]1C=CC(C2CC2)C=C1 + [H],3.161
C-O,C[O] + [CH]1C=CC(C2CC2)C=C1,2.677

## CCc1cscc1S(C)(=O)=O

bond,radicals formed,bond dissociation enthalpy (eV)
C-H,CCc1cs[c]c1S(C)(=O)=O + [H],5.197
C-H,CCc1[c]scc1S(C)(=O)=O + [H],5.104
C-C,[CH2]C + CS(=O)(=O)c1[c]csc1,4.653
C-H,[CH2]S(=O)(=O)c1cscc1CC + [H],4.517
C-H,[CH2]Cc1cscc1S(C)(=O)=O + [H],4.397
C-H,C[CH]c1cscc1S(C)(=O)=O + [H],3.803
C-S,CCc1[c]csc1 + C[S](=O)=O,3.709
C-C,[CH3] + [CH2]c1cscc1S(C)(=O)=O,3.404
C-S,CCc1cscc1[S](=O)=O + [CH3],3.132

## CC1CCC(=O)C(S(C)(=O)=O)C1

bond,radicals formed,bond dissociation enthalpy (eV)
C-H,[CH2]S(=O)(=O)C1CC(C)CCC1=O + [H],4.536
C-H,[CH2]C1CCC(=O)C(S(C)(=O)=O)C1 + [H],4.431
C-H,CC1[CH]CC(=O)C(S(C)(=O)=O)C1 + [H],4.303
C-H,C[C]1CCC(=O)C(S(C)(=O)=O)C1 + [H],4.259
C-H,CC1[CH]C(S(C)(=O)=O)C(=O)CC1 + [H],4.229
C-H,CC1CCC(=O)[C](S(C)(=O)=O)C1 + [H],4.085
C-H,CC1C[CH]C(=O)C(S(C)(=O)=O)C1 + [H],3.933
C-C,[CH3] + CS(=O)(=O)C1C[CH]CCC1=O,3.907
C-S,CC1CCC(=O)C([S](=O)=O)C1 + [CH3],3.184
C-S,CC1C[CH]C(=O)CC1 + C[S](=O)=O,2.736

## CC(=O)OOC(=O)CS(C)=O

bond,radicals formed,bond dissociation enthalpy (eV)
C-H,[CH2]S(=O)CC(=O)OOC(C)=O + [H],4.424
C-H,[CH2]C(=O)OOC(=O)CS(C)=O + [H],4.310
C-H,CC(=O)OOC(=O)[CH]S(C)=O + [H],4.163
C-O,C[C]=O + CS(=O)CC(=O)O[O],3.829
C-O,CC(=O)O[O] + CS(=O)C[C]=O,3.717
C-S,CC(=O)OOC(=O)C[S]=O + [CH3],2.468
C-S,[CH2]C(=O)OOC(C)=O + C[S]=O,2.126
O-O,CC([O])=O + CS(=O)CC([O])=O,1.605

## COc1cc2cccc(OC(C)=O)c2[nH]1

bond,radicals formed,bond dissociation enthalpy (eV)
C-H,COc1[c]c2cccc(OC(C)=O)c2[nH]1 + [H],5.230
C-H,COc1cc2cc[c]c(OC(C)=O)c2[nH]1 + [H],4.984
C-H,COc1cc2[c]ccc(OC(C)=O)c2[nH]1 + [H],4.931
C-H,COc1cc2c[c]cc(OC(C)=O)c2[nH]1 + [H],4.911
C-O,C[O] + CC(=O)Oc1cccc2c[c][nH]c12,4.723
C-O,COc1cc2ccc[c]c2[nH]1 + CC([O])=O,4.398
C-H,[CH2]Oc1cc2cccc(OC(C)=O)c2[nH]1 + [H],4.298
C-H,[CH2]C(=O)Oc1cccc2cc(OC)[nH]c12 + [H],4.265
C-C,COc1cc2cccc(O[C]=O)c2[nH]1 + [CH3],4.069
N-H,COC1=Cc2cccc(OC(C)=O)c2[N]1 + [H],3.683
C-O,COc1cc2cccc([O])c2[nH]1 + C[C]=O,3.029
C-O,[CH3] + CC(=O)Oc1cccc2cc([O])[nH]c12,2.151

## CC(=O)OC1CCC(Br)CC1

bond,radicals formed,bond dissociation enthalpy (eV)
C-O,C[C]=O + [O]C1CCC(Br)CC1,4.365
C-H,CC(=O)OC1[CH]CC(Br)CC1 + [H],4.343
C-H,CC(=O)O[C]1CCC(Br)CC1 + [H],4.312
C-H,[CH2]C(=O)OC1CCC(Br)CC1 + [H],4.278
C-H,CC(=O)OC1CC[C](Br)CC1 + [H],4.239
C-H,CC(=O)OC1C[CH]C(Br)CC1 + [H],4.183
C-C,[CH3] + O=[C]OC1CCC(Br)CC1,4.058
C-O,CC([O])=O + BrC1CC[CH]CC1,3.935
C-Br,CC(=O)OC1CC[CH]CC1 + [Br],3.126